Bonds broken and formed (calculated, isolated molecules, 298.15 K, bond dissociation enthalpies in kcal/mol, ±0.5 kcal/mol)

CN(C)C(N)C(=O)NCCl + OO (hydrogen peroxide) -> ONCCl + CN(C)C(N)C(=O)O: ΔH -22.0 kcal/mol
  broken: N-C in CN(C)C(N)C(=O)NCCl 100.4, O-O in OO (hydrogen peroxide) 50.1
  formed: N-O in ONCCl 64.2, C-O in CN(C)C(N)C(=O)O 108.3

COc1ccc(C(=O)CC=O)cc1 + O (water) -> O=CO (formic acid) + COc1ccc(C(C)=O)cc1: ΔH -10.3 kcal/mol
  broken: C-C in COc1ccc(C(=O)CC=O)cc1 77.1, O-H in O (water) 118.6
  formed: C-O in O=CO (formic acid) 109.2, C-H in COc1ccc(C(C)=O)cc1 96.8

CC=CCF + OO (hydrogen peroxide) -> CC=C(O)CF + O (water): ΔH -67.2 kcal/mol
  broken: C-H in CC=CCF 110.5, O-O in OO (hydrogen peroxide) 50.1
  formed: C-O in CC=C(O)CF 109.2, H-O in O (water) 118.6